## Cactus cut from lithium fluoride, Li20F20, heated, 1.5 ps at each temperature, calculated

temperature (K)  bonds left from before heating  pieces  outcome
300              93%                             1       bends but holds
700              88%                             1       bends but holds
1100             71%                             1       rearranges
1600             52%                             1       loses its order
2200             26%                             1       loses its order

## Octopus cut from germanium, Ge17H22, heated, 1.5 ps at each temperature

| temperature (K) | bonds left from before heating | pieces | outcome |
| --- | --- | --- | --- |
| 300 | 100% | 1 | holds its shape |
| 700 | 100% | 1 | holds its shape |
| 1100 | 100% | 1 | holds its shape |
| 1600 | 100% | 1 | holds its shape |
| 2200 | 100% | 1 | holds its shape |

## Pyramid cut from germanium, Ge50H50, heated, 1.5 ps at each temperature

temperature (K)	bonds left from before heating	pieces	outcome
300	100%	1	holds its shape
700	100%	1	holds its shape
1100	100%	1	holds its shape
1600	100%	1	holds its shape
2200	99%	1	holds its shape

## Skateboard cut from silver, Ag58

Root-mean-square spreads of the atoms along three axes (Å): as cut 4.4 × 4.1 × 1.7, relaxed 3.4 × 2.7 × 2.1

Energy released: 19.4 eV, error not measured

## Spiral cut from silver, Ag40

Root-mean-square spreads of the atoms along three axes (Å): as cut 4.8 × 4.1 × 3.6, relaxed 2.8 × 2.3 × 2.1

Energy released: 31.2 eV, error not measured

As cut (Å):
Ag (-8.12, -2.03, 6.10); Ag (-8.13, -0.01, 4.05); Ag (-6.08, -4.08, 6.10); Ag (-6.10, -1.98, 4.07); Ag (-6.10, 0.04, 6.09); Ag (-6.08, 2.02, 4.05); Ag (-6.12, 2.00, 12.16); Ag (-6.09, 4.06, 6.10); Ag (-4.05, -6.10, 6.10); Ag (-4.09, 4.04, 4.11); Ag (-4.06, 4.01, 12.17); Ag (-4.10, 6.10, 10.15); Ag (-2.06, -6.10, 8.11); Ag (-2.04, 6.12, 4.06); Ag (-2.03, 6.10, 12.17); Ag (-0.03, -8.14, 8.14); Ag (-0.01, -6.08, 6.08); Ag (-0.03, 6.09, 2.01); Ag (-0.01, 6.09, 10.15); Ag (2.04, -6.08, 8.09); Ag (2.03, 4.06, 2.03); Ag (2.05, 4.05, 10.13); Ag (2.04, 6.12, 4.05); Ag (2.03, 6.13, 12.17); Ag (4.07, -6.11, 10.13); Ag (4.07, -4.07, 8.15); Ag (4.07, 2.03, 2.03); Ag (4.03, 2.04, 10.17); Ag (4.04, 4.09, -0.02); Ag (4.04, 4.05, 8.14); Ag (4.06, 4.09, 12.16); Ag (4.08, 6.13, 1.99); Ag (4.06, 6.07, 10.17); Ag (6.10, -2.03, 8.12); Ag (6.07, 0.02, 2.03); Ag (6.07, -0.00, 10.15); Ag (6.07, 2.03, -0.01); Ag (6.08, 2.03, 8.09); Ag (6.10, 4.06, 2.02); Ag (6.08, 4.09, 10.13)

Relaxed (Å):
Ag (-2.62, -3.16, 4.95); Ag (-4.62, -1.46, 3.89); Ag (-1.93, -2.93, 7.55); Ag (-1.98, -0.79, 3.86); Ag (-3.69, -1.03, 6.43); Ag (-3.82, 1.14, 4.68); Ag (-2.27, -0.43, 8.72); Ag (-3.60, 1.76, 7.52); Ag (0.58, -0.41, 3.05); Ag (-2.79, 3.56, 5.44); Ag (-1.86, 2.09, 9.79); Ag (-2.15, 4.10, 8.08); Ag (-1.52, 0.68, 6.22); Ag (-0.75, 5.81, 6.49); Ag (-0.89, 4.59, 10.58); Ag (0.20, -1.73, 8.73); Ag (-0.07, -1.80, 5.77); Ag (-0.67, 4.74, 3.96); Ag (0.69, 4.28, 8.42); Ag (0.39, 1.11, 8.20); Ag (-1.17, 1.89, 3.71); Ag (0.81, 2.42, 10.72); Ag (-0.19, 3.10, 6.14); Ag (2.08, 4.89, 10.64); Ag (-0.44, -0.03, 10.77); Ag (2.32, -0.89, 7.32); Ag (1.11, 0.72, 5.37); Ag (2.21, 0.04, 9.98); Ag (1.38, 3.00, 3.65); Ag (2.44, 2.51, 6.99); Ag (3.34, 2.60, 9.62); Ag (1.82, 4.96, 5.66); Ag (3.35, 4.93, 8.10); Ag (4.78, -1.84, 6.68); Ag (2.66, -1.51, 4.70); Ag (4.49, 0.37, 8.43); Ag (3.04, 0.90, 3.29); Ag (4.28, 0.65, 5.71); Ag (3.90, 3.22, 4.76); Ag (5.11, 2.87, 7.31)

## Table cut from lithium fluoride, Li19F19

Root-mean-square spreads of the atoms along three axes (Å): as cut 3.3 × 2.7 × 2.1, relaxed 3.9 × 1.8 × 1.6

Energy released: 13.7 eV, ±2%